Calculated effects of one substituent (gas phase, 298.15 K, machine-learned potential, ±0.5 kcal/mol)

Bond dissociation enthalpy

substituent: molecule, product, bond dissociation enthalpy (kcal/mol)
- phenoxy: C1=C(Oc2ccccc2)CC1c1ccccc1, [C]1=C(Oc2ccccc2)CC1c1ccccc1 + [H], 113.5
- H: C1=CC(c2ccccc2)C1, [C]1=CCC1c1ccccc1 + [H], 111.6
- dimethylamino: CN(C)C1=CC(c2ccccc2)C1, CN(C)C1=[C]C(c2ccccc2)C1 + [H], 113.4
- propynyl: CC#CC1=CC(c2ccccc2)C1, CC#CC1=[C]C(c2ccccc2)C1 + [H], 112.2
- methoxycarbonyl: COC(=O)C1=CC(c2ccccc2)C1, COC(=O)C1=[C]C(c2ccccc2)C1 + [H], 112.6
- 4-methylphenyl: Cc1ccc(C2=CC(c3ccccc3)C2)cc1, Cc1ccc(C2=[C]C(c3ccccc3)C2)cc1 + [H], 111.6
- acetyl: CC(=O)C1=CC(c2ccccc2)C1, CC(=O)C1=[C]C(c2ccccc2)C1 + [H], 111.3
- dihydroxyboryl: OB(O)C1=CC(c2ccccc2)C1, OB(O)C1=[C]C(c2ccccc2)C1 + [H], 109.1
- isopropenyl: C=C(C)C1=CC(c2ccccc2)C1, C=C(C)C1=[C]C(c2ccccc2)C1 + [H], 111.6
- hydroxymethyl: OCC1=CC(c2ccccc2)C1, OCC1=[C]C(c2ccccc2)C1 + [H], 111.8

Deprotonation enthalpy

substituent: molecule, product, deprotonation enthalpy (kcal/mol)
- amino: NCC(O)CC(=O)O, NCC(O)[CH-]C(=O)O, 356.8
- H: CC(O)CC(=O)O, CC(O)[CH-]C(=O)O, 361.4
- bromo: O=C(O)CC(O)CBr, O=C(O)[CH-]C(O)CBr, 352.1
- cyano: N#CCC(O)CC(=O)O, N#CCC(O)[CH-]C(=O)O, 350.6
- methyl: CCC(O)CC(=O)O, CCC(O)[CH-]C(=O)O, 360.8
- methylsulfonyl: CS(=O)(=O)CC(O)CC(=O)O, CS(=O)(=O)CC(O)[CH-]C(=O)O, 347.9
- carbamoyl: NC(=O)CC(O)CC(=O)O, NC(=O)CC(O)[CH-]C(=O)O, 351.8
- methoxy: COCC(O)CC(=O)O, COCC(O)[CH-]C(=O)O, 358.8
- nitro: O=C(O)CC(O)C[N+](=O)[O-], O=C(O)[CH-]C(O)C[N+](=O)[O-], 348.5
- diazomethyl: [N-]=[N+]=CCC(O)CC(=O)O, [N-]=[N+]=CCC(O)[CH-]C(=O)O, 355.0
- trifluoromethyl: O=C(O)CC(O)CC(F)(F)F, O=C(O)[CH-]C(O)CC(F)(F)F, 353.3
- methylperoxy: COOCC(O)CC(=O)O, COOCC(O)[CH-]C(=O)O, 360.2
- isopropyl: CC(C)CC(O)CC(=O)O, CC(C)CC(O)[CH-]C(=O)O, 358.7
- tert-butyl: CC(C)(C)CC(O)CC(=O)O, CC(C)(C)CC(O)[CH-]C(=O)O, 359.5
- methoxycarbonyl: COC(=O)CC(O)CC(=O)O, COC(=O)CC(O)[CH-]C(=O)O, 356.9
- acetamido: CC(=O)NCC(O)CC(=O)O, CC(=O)NCC(O)[CH-]C(=O)O, 350.3
- cyclopropyl: O=C(O)CC(O)CC1CC1, O=C(O)[CH-]C(O)CC1CC1, 360.4
- dimethylphosphoryl: CP(C)(=O)CC(O)CC(=O)O, CP(C)(=O)CC(O)[CH-]C(=O)O, 354.0
- acetoxy: CC(=O)OCC(O)CC(=O)O, CC(=O)OCC(O)[CH-]C(=O)O, 354.7
- chloro: O=C(O)CC(O)CCl, O=C(O)[CH-]C(O)CCl, 352.5
- fluoro: O=C(O)CC(O)CF, O=C(O)[CH-]C(O)CF, 356.3
- methylthio: CSCC(O)CC(=O)O, CSCC(O)[CH-]C(=O)O, 356.0
- hydroxy: O=C(O)CC(O)CO, O=C(O)[CH-]C(O)CO, 354.4
- mercapto: O=C(O)CC(O)CS, O=C(O)[CH-]C(O)CS, 355.8
- aminomethyl: NCCC(O)CC(=O)O, NCCC(O)[CH-]C(=O)O, 360.3
- azidocarbonyl: [N-]=[N+]=NC(=O)CC(O)CC(=O)O, [N-]=[N+]=NC(=O)CC(O)[CH-]C(=O)O, 353.8
- benzyl: O=C(O)CC(O)CCc1ccccc1, O=C(O)[CH-]C(O)CCc1ccccc1, 358.8
- formyl: O=CCC(O)CC(=O)O, O=CCC(O)[CH-]C(=O)O, 353.8
- dimethylamino: CN(C)CC(O)CC(=O)O, CN(C)CC(O)[CH-]C(=O)O, 360.4
- ethyl: CCCC(O)CC(=O)O, CCCC(O)[CH-]C(=O)O, 361.0
- phenyl: O=C(O)CC(O)Cc1ccccc1, O=C(O)[CH-]C(O)Cc1ccccc1, 358.5
- ethynyl: C#CCC(O)CC(=O)O, C#CCC(O)[CH-]C(=O)O, 358.1
- acetyl: CC(=O)CC(O)CC(=O)O, CC(=O)CC(O)[CH-]C(=O)O, 355.0
- vinyl: C=CCC(O)CC(=O)O, C=CCC(O)[CH-]C(=O)O, 358.8
- hydroxymethyl: O=C(O)CC(O)CCO, O=C(O)[CH-]C(O)CCO, 353.5

Proton affinity

substituent: molecule, product, proton affinity (kcal/mol)
- chloromethyl: CC(C=O)CCl, CC(C=[OH+])CCl, 189.9
- isopropenyl: C=C(C)C(C)C=O, C=C(C)C(C)C=[OH+], 194.4
- trifluoromethoxy: CC(C=O)OC(F)(F)F, CC(C=[OH+])OC(F)(F)F, 181.8
- 4-nitrophenyl: CC(C=O)c1ccc([N+](=O)[O-])cc1, CC(C=[OH+])c1ccc([N+](=O)[O-])cc1, 187.2
- 4-cyanophenyl: CC(C=O)c1ccc(C#N)cc1, CC(C=[OH+])c1ccc(C#N)cc1, 187.8
- formyl: CC(C=O)C=O, CC(C=O)C=[OH+], 194.3
- difluoromethyl: CC(C=O)C(F)F, CC(C=[OH+])C(F)F, 184.7
- methyl: CC(C)C=O, CC(C)C=[OH+], 188.4
- fluoromethyl: CC(C=O)CF, CC(C=[OH+])CF, 189.6
- trimethylsilyl: CC(C=O)[Si](C)(C)C, CC(C=[OH+])[Si](C)(C)C, 206.4
- 2-thienyl: CC(C=O)c1cccs1, CC(C=[OH+])c1cccs1, 194.5
- tert-butyl: CC(C=O)C(C)(C)C, CC(C=[OH+])C(C)(C)C, 194.9
- vinyl: C=CC(C)C=O, C=CC(C)C=[OH+], 192.6
- propynyl: CC#CC(C)C=O, CC#CC(C)C=[OH+], 195.1
- 4-fluorophenyl: CC(C=O)c1ccc(F)cc1, CC(C=[OH+])c1ccc(F)cc1, 192.9
- trifluoromethyl: CC(C=O)C(F)(F)F, CC(C=[OH+])C(F)(F)F, 178.4
- 4-methoxyphenyl: COc1ccc(C(C)C=O)cc1, COc1ccc(C(C)C=[OH+])cc1, 200.3
- 4-methylphenyl: Cc1ccc(C(C)C=O)cc1, Cc1ccc(C(C)C=[OH+])cc1, 197.9
- cyanomethyl: CC(C=O)CC#N, CC(C=[OH+])CC#N, 183.9
- ethynyl: C#CC(C)C=O, C#CC(C)C=[OH+], 189.8
- bromo: CC(Br)C=O, CC(Br)C=[OH+], 184.8
- fluoro: CC(F)C=O, CC(F)C=[OH+], 182.3
- cyclopropyl: CC(C=O)C1CC1, CC(C=[OH+])C1CC1, 195.3
- phenyl: CC(C=O)c1ccccc1, CC(C=[OH+])c1ccccc1, 195.5
- dihydroxyboryl: CC(C=O)B(O)O, CC(C=[OH+])B(O)O, 197.3
- phenoxy: CC(C=O)Oc1ccccc1, CC(C=[OH+])Oc1ccccc1, 193.8
- cyclobutyl: CC(C=O)C1CCC1, CC(C=[OH+])C1CCC1, 193.6
- methoxy: COC(C)C=O, COC(C)C=[OH+], 195.1
- 2-hydroxyethyl: CC(C=O)CCO, CC(C=[OH+])CCO, 208.9
- cyano: CC(C#N)C=O, CC(C#N)C=[OH+], 176.5
- ethyl: CCC(C)C=O, CCC(C)C=[OH+], 191.6
- hydroxymethyl: CC(C=O)CO, CC(C=[OH+])CO, 199.4
- chloro: CC(Cl)C=O, CC(Cl)C=[OH+], 184.1
- propargyl: C#CCC(C)C=O, C#CCC(C)C=[OH+], 195.4
- H: CCC=O, CCC=[OH+], 187.8
- isopropyl: CC(C)C(C)C=O, CC(C)C(C)C=[OH+], 193.0
- 4-(trifluoromethyl)phenyl: CC(C=O)c1ccc(C(F)(F)F)cc1, CC(C=[OH+])c1ccc(C(F)(F)F)cc1, 190.2
- benzyl: CC(C=O)Cc1ccccc1, CC(C=[OH+])Cc1ccccc1, 199.0
- 4-pyridyl: CC(C=O)c1ccncc1, CC(C=[OH+])c1ccncc1, 189.1
- 2-furyl: CC(C=O)c1ccco1, CC(C=[OH+])c1ccco1, 195.4